Calculated isomers (gas phase, 298.15 K)

**C6H10O5S (±0.9 kJ/mol)**

{"isomer": "CS(=O)(=O)/C=C/[C@@H](O)CC(=O)O", "enthalpy_above_the_lowest_of_these_kj_per_mol": 0.0}
{"isomer": "CS(=O)(=O)/C=C\\[C@@H](O)CC(=O)O", "enthalpy_above_the_lowest_of_these_kj_per_mol": 9.8}

**C5H6F3NO2 (±2 kJ/mol)**

{"isomer": "N[C@@H]1C(=O)OC[C@H]1C(F)(F)F", "enthalpy_above_the_lowest_of_these_kj_per_mol": 0.0}
{"isomer": "N[C@@H]1COC(=O)[C@H]1C(F)(F)F", "enthalpy_above_the_lowest_of_these_kj_per_mol": 10.0}
{"isomer": "NC(=O)[C@@H]1C[C@H]1OC(F)(F)F", "enthalpy_above_the_lowest_of_these_kj_per_mol": 53.0}
{"isomer": "O=C(O)C[C@@H]1C[N@@]1C(F)(F)F", "enthalpy_above_the_lowest_of_these_kj_per_mol": 64.5}
{"isomer": "CC(=O)O[N@@]1C[C@@H]1C(F)(F)F", "enthalpy_above_the_lowest_of_these_kj_per_mol": 244.3}
{"isomer": "C=CC/C(=N\\O)OC(F)(F)F", "enthalpy_above_the_lowest_of_these_kj_per_mol": 249.4}
{"isomer": "FC(F)(F)O[C@@H]1N[C@H]1[C@H]1CO1", "enthalpy_above_the_lowest_of_these_kj_per_mol": 259.4}
{"isomer": "CC(=O)[C@@H]1C[N@@]1OC(F)(F)F", "enthalpy_above_the_lowest_of_these_kj_per_mol": 278.6}

**C6H5ClN2 (±1.7 kJ/mol)**

{"isomer": "N#Cc1ccc(CCl)[nH]1", "enthalpy_above_the_lowest_of_these_kj_per_mol": 0.0}
{"isomer": "C=Cc1ccnc(Cl)n1", "enthalpy_above_the_lowest_of_these_kj_per_mol": 25.1}
{"isomer": "C=Cc1cnc(Cl)cn1", "enthalpy_above_the_lowest_of_these_kj_per_mol": 45.7}
{"isomer": "CC#Cc1cc(Cl)n[nH]1", "enthalpy_above_the_lowest_of_these_kj_per_mol": 166.0}
{"isomer": "CC#Cc1cc(Cl)[nH]n1", "enthalpy_above_the_lowest_of_these_kj_per_mol": 176.3}
{"isomer": "C#CCc1cc(Cl)[nH]n1", "enthalpy_above_the_lowest_of_these_kj_per_mol": 194.8}

**C7H8FN3O (±2 kJ/mol)**

{"isomer": "O=C(NCF)Nc1ccncc1", "enthalpy_above_the_lowest_of_these_kj_per_mol": 0.0}
{"isomer": "Nc1ccc(NC(=O)NF)cc1", "enthalpy_above_the_lowest_of_these_kj_per_mol": 174.0}

**C13H21N5 (±1.2 kJ/mol)**

{"isomer": "c1cc(CN[C@@H]2CC[C@H]3NCCC[C@@H]3C2)nnn1", "enthalpy_above_the_lowest_of_these_kj_per_mol": 0.0}
{"isomer": "c1cc(CN[C@@H]2CC[C@@H]3NCCC[C@H]3C2)nnn1", "enthalpy_above_the_lowest_of_these_kj_per_mol": 13.5}
{"isomer": "c1cc(CN[C@@H]2CC[C@@H]3NCCC[C@@H]3C2)nnn1", "enthalpy_above_the_lowest_of_these_kj_per_mol": 30.4}
{"isomer": "c1cc(CN[C@@H]2CC[C@H]3NCCC[C@H]3C2)nnn1", "enthalpy_above_the_lowest_of_these_kj_per_mol": 34.4}

**C6H7ClO3 (±1.9 kJ/mol)**

{"isomer": "CC(=O)[C@@H]1C[C@H](Cl)C(=O)O1", "enthalpy_above_the_lowest_of_these_kj_per_mol": 0.0}
{"isomer": "CC(=O)OC(=C=O)CCCl", "enthalpy_above_the_lowest_of_these_kj_per_mol": 115.3}
{"isomer": "O=C(/C=C(\\O)[C@@H]1CO1)CCl", "enthalpy_above_the_lowest_of_these_kj_per_mol": 154.5}
{"isomer": "O=C(Cl)/C=C/[C@@H](O)[C@@H]1CO1", "enthalpy_above_the_lowest_of_these_kj_per_mol": 179.0}

**C4H6O4 (±0.8 kJ/mol)**

{"isomer": "O=C[C@@H](O)[C@@H](O)C=O", "enthalpy_above_the_lowest_of_these_kj_per_mol": 0.0}
{"isomer": "O=C[C@@H](O)[C@H](O)C=O", "enthalpy_above_the_lowest_of_these_kj_per_mol": 4.2}

**C10H15NSi (±0.9 kJ/mol)**

{"isomer": "CN(/C=C/c1ccccc1)C[SiH3]", "enthalpy_above_the_lowest_of_these_kj_per_mol": 0.0}
{"isomer": "CN(/C=C\\c1ccccc1)C[SiH3]", "enthalpy_above_the_lowest_of_these_kj_per_mol": 12.8}